Tautomeric equilibria, calculated (gas phase, 298.15 K, ±1.4 to 3 kJ/mol)

{"tautomer_a": "N#CN1CC(N)CC1=O", "tautomer_b": "N#CN1CC(N)C=C1O", "delta_h_a_to_b_kj_per_mol": 93.9, "delta_g_a_to_b_kj_per_mol": 92.3}
{"tautomer_a": "N#CCNC(=O)CC#N", "tautomer_b": "N#CC=C(O)NCC#N", "delta_h_a_to_b_kj_per_mol": 63.8, "delta_g_a_to_b_kj_per_mol": 65.4}
{"tautomer_a": "N#CCNC(=O)CC#N", "tautomer_b": "N#CCN=C(O)CC#N", "delta_h_a_to_b_kj_per_mol": 58.0, "delta_g_a_to_b_kj_per_mol": 61.5}
{"tautomer_a": "CC(=O)NC(O)C=CC(=O)c1ccc(Cl)cc1", "tautomer_b": "C=C(O)NC(O)C=CC(=O)c1ccc(Cl)cc1", "delta_h_a_to_b_kj_per_mol": 107.9, "delta_g_a_to_b_kj_per_mol": 116.4}
{"tautomer_a": "CC(=O)NC(O)C=CC(=O)c1ccc(Cl)cc1", "tautomer_b": "CC(O)=NC(O)C=CC(=O)c1ccc(Cl)cc1", "delta_h_a_to_b_kj_per_mol": 54.7, "delta_g_a_to_b_kj_per_mol": 57.8}
{"tautomer_a": "CC(CN)OC(=O)CC1CO1", "tautomer_b": "CC(CN)OC(O)=CC1CO1", "delta_h_a_to_b_kj_per_mol": 90.2, "delta_g_a_to_b_kj_per_mol": 89.0}
{"tautomer_a": "O=C1CC(Br)CN1", "tautomer_b": "OC1=NCC(Br)C1", "delta_h_a_to_b_kj_per_mol": 44.5, "delta_g_a_to_b_kj_per_mol": 45.2}
{"tautomer_a": "O=C1CC(Br)CN1", "tautomer_b": "OC1=CC(Br)CN1", "delta_h_a_to_b_kj_per_mol": 91.7, "delta_g_a_to_b_kj_per_mol": 91.8}
{"tautomer_a": "O=C(CCF)ON=COc1ccccc1", "tautomer_b": "OC(=CCF)ON=COc1ccccc1", "delta_h_a_to_b_kj_per_mol": 88.0, "delta_g_a_to_b_kj_per_mol": 89.6}
{"tautomer_a": "CC(C)(C)C1CC(=O)N(C(=O)O)C1", "tautomer_b": "CC(C)(C)C1C=C(O)N(C(=O)O)C1", "delta_h_a_to_b_kj_per_mol": 87.5, "delta_g_a_to_b_kj_per_mol": 87.3}
{"tautomer_a": "CS(=O)(=O)c1ccc2nc(CN)[nH]c2c1", "tautomer_b": "CS(=O)(=O)c1ccc2[nH]c(CN)nc2c1", "delta_h_a_to_b_kj_per_mol": 0.8, "delta_g_a_to_b_kj_per_mol": 1.1}
{"tautomer_a": "CCCC(=O)N(C)CCc1ccccc1", "tautomer_b": "CCC=C(O)N(C)CCc1ccccc1", "delta_h_a_to_b_kj_per_mol": 108.0, "delta_g_a_to_b_kj_per_mol": 106.0}
{"tautomer_a": "C=Cc1ccc(C(C)=O)o1", "tautomer_b": "C=Cc1ccc(C(=C)O)o1", "delta_h_a_to_b_kj_per_mol": 50.1, "delta_g_a_to_b_kj_per_mol": 52.3}
{"tautomer_a": "Nc1ccc(O)s1", "tautomer_b": "N=C1CC=C(O)S1", "delta_h_a_to_b_kj_per_mol": 16.9, "delta_g_a_to_b_kj_per_mol": 18.0}
{"tautomer_a": "Nc1ccc(O)s1", "tautomer_b": "N=C1CCC(=O)S1", "delta_h_a_to_b_kj_per_mol": -61.0, "delta_g_a_to_b_kj_per_mol": -58.7}
{"tautomer_a": "Nc1ccc(O)s1", "tautomer_b": "NC1=CCC(=O)S1", "delta_h_a_to_b_kj_per_mol": -39.3, "delta_g_a_to_b_kj_per_mol": -37.9}
{"tautomer_a": "C=CCNC(=O)C(O)C[N+](=O)[O-]", "tautomer_b": "C=CCNC(=O)C(O)C=[N+]([O-])O", "delta_h_a_to_b_kj_per_mol": 42.1, "delta_g_a_to_b_kj_per_mol": 41.4}
{"tautomer_a": "C=CCNC(=O)C(O)C[N+](=O)[O-]", "tautomer_b": "C=CCN=C(O)C(O)C=[N+]([O-])O", "delta_h_a_to_b_kj_per_mol": 98.9, "delta_g_a_to_b_kj_per_mol": 99.4}
{"tautomer_a": "C=CCNC(=O)C(O)C[N+](=O)[O-]", "tautomer_b": "C=CCNC(O)=C(O)C=[N+]([O-])O", "delta_h_a_to_b_kj_per_mol": 122.0, "delta_g_a_to_b_kj_per_mol": 119.5}
{"tautomer_a": "C=CCNC(=O)C(O)C[N+](=O)[O-]", "tautomer_b": "C=CCNC(O)C(O)=C=[N+]([O-])O", "delta_h_a_to_b_kj_per_mol": 277.8, "delta_g_a_to_b_kj_per_mol": 276.8}